**Electron affinities of radicals (calculated, isolated molecules, 298.15 K, ±0.03 eV)**

radical                                     anion                                        electron affinity (eV)
CN1CSCC(C=C([N]S(=O)(=O)c2cnno2)c2nnco2)C1  CN1CSCC(C=C([N-]S(=O)(=O)c2cnno2)c2nnco2)C1  3.890
[C]#CCCC(=O)C(O)c1ccccc1                    [C-]#CCCC(=O)C(O)c1ccccc1                    3.477
C#CC[CH]C(=O)C(O)c1ccccc1                   C#CC[CH-]C(=O)C(O)c1ccccc1                   2.493
C#CCCC(=O)[C](O)c1ccccc1                    C#CCCC(=O)[C-](O)c1ccccc1                    1.889
C#CCCC(=O)C([O])c1ccccc1                    C#CCCC(=O)C([O-])c1ccccc1                    2.862
COC(=O)C1CCCC([NH])N1                       COC(=O)C1CCCC([NH-])N1                       1.223
COC(=O)C1CCCC(N)[N]1                        COC(=O)C1CCCC(N)[N-]1                        1.370